Calculated electron affinities of radicals (gas phase, 298.15 K, ±0.02 eV)

radical             anion                electron affinity (eV)
O=C(O)[CH]c1ccccn1  O=C(O)[CH-]c1ccccn1  2.441
[O]C(=O)Cc1ccccn1   O=C([O-])Cc1ccccn1   3.592